Computed reaction energies (isolated molecules, 298.15 K, from a machine-learned potential, ±0.02 eV)

| reaction | ΔH (eV) |
| --- | --- |
| CC(Cl)OS(C)(=O)=O + water (O) = CC(O)Cl + CS(=O)(=O)O | 0.061 |
| CC(Cl)OS(C)(=O)=O + ammonia (N) = CC(N)Cl + CS(=O)(=O)O | -0.132 |
| CC(Cl)OS(C)(=O)=O + methane (C) = ethane (CC) + CS(=O)(=O)OCCl | 0.507 |
| CC(Cl)OS(C)(=O)=O + water (O) = CC(O)OS(C)(=O)=O + hydrogen chloride (Cl) | -0.124 |